Proton affinities of CCc1cscc1N(C)C (calculated, gas phase, 298.15 K, ±0.5 kcal/mol):

ion formed: atom, proton affinity (kcal/mol)
CCc1cscc1[NH+](C)C: N, 226.0